Computed deprotonation enthalpies of C#CCC(=O)Nc1cccc(C#N)c1 (isolated molecules, 298.15 K, ±0.6 kcal/mol):

ion formed: atom; deprotonation enthalpy (kcal/mol)
C#CCC(=O)[N-]c1cccc(C#N)c1: N; 337.0
C#C[CH-]C(=O)Nc1cccc(C#N)c1: C; 340.8
[C-]#CCC(=O)Nc1cccc(C#N)c1: C; 356.6